# Computed conformers of C/N=C(/CSC)c1ccc(C)cc1 (isolated molecules, atoms numbered as in the SMILES, hydrogens last, from a machine-learned potential, ±0.004 eV)

conformer: shape, ΔE (eV)
1: N2-C3-C4-S5 -105°; C3-C4-S5-C6 67°; N2-C3-C7-C8 59°, 0.000
2: N2-C3-C4-S5 -103°; C3-C4-S5-C6 70°; N2-C3-C7-C8 -116°, 0.000
3: N2-C3-C4-S5 112°; C3-C4-S5-C6 89°; N2-C3-C7-C8 115°, 0.035
4: N2-C3-C4-S5 111°; C3-C4-S5-C6 174°; N2-C3-C7-C8 120°, 0.101
5: N2-C3-C4-S5 108°; C3-C4-S5-C6 167°; N2-C3-C7-C8 -61°, 0.103